Bond lengths and angles of CN(C)[C@]1(Cl)CC[C@](N)(OC(F)(F)F)C1, calculated (isolated molecules, atoms numbered as in the SMILES, hydrogens last):

{"bond": "C1-N2", "length_angstrom": 1.455}
{"bond": "N2-C3", "length_angstrom": 1.455}
{"bond": "N2-C4", "length_angstrom": 1.402}
{"bond": "C4-Cl5", "length_angstrom": 1.918}
{"bond": "C4-C6", "length_angstrom": 1.528}
{"bond": "C6-C7", "length_angstrom": 1.522}
{"bond": "C7-C8", "length_angstrom": 1.524}
{"bond": "C8-N9", "length_angstrom": 1.415}
{"bond": "C8-O10", "length_angstrom": 1.503}
{"bond": "O10-C11", "length_angstrom": 1.329}
{"bond": "C11-F12", "length_angstrom": 1.346}
{"bond": "C11-F13", "length_angstrom": 1.326}
{"bond": "C11-F14", "length_angstrom": 1.343}
{"bond": "C8-C15", "length_angstrom": 1.534}
{"bond": "C15-C4", "length_angstrom": 1.539}
{"bond": "C1-H16", "length_angstrom": 1.088}
{"bond": "C1-H17", "length_angstrom": 1.087}
{"bond": "C1-H18", "length_angstrom": 1.095}
{"bond": "C3-H19", "length_angstrom": 1.086}
{"bond": "C3-H20", "length_angstrom": 1.087}
{"bond": "C3-H21", "length_angstrom": 1.096}
{"bond": "C6-H22", "length_angstrom": 1.086}
{"bond": "C6-H23", "length_angstrom": 1.091}
{"bond": "C7-H24", "length_angstrom": 1.086}
{"bond": "C7-H25", "length_angstrom": 1.088}
{"bond": "N9-H26", "length_angstrom": 1.011}
{"bond": "N9-H27", "length_angstrom": 1.009}
{"bond": "C15-H28", "length_angstrom": 1.088}
{"bond": "C15-H29", "length_angstrom": 1.085}

{"angle": "C1-N2-C3", "value_degrees": 111.1}
{"angle": "C1-N2-C4", "value_degrees": 114.8}
{"angle": "C3-N2-C4", "value_degrees": 114.9}
{"angle": "N2-C4-Cl5", "value_degrees": 110.7}
{"angle": "N2-C4-C6", "value_degrees": 115.3}
{"angle": "N2-C4-C15", "value_degrees": 114.3}
{"angle": "Cl5-C4-C6", "value_degrees": 104.4}
{"angle": "Cl5-C4-C15", "value_degrees": 105.8}
{"angle": "C6-C4-C15", "value_degrees": 105.5}
{"angle": "C4-C6-C7", "value_degrees": 103.3}
{"angle": "C6-C7-C8", "value_degrees": 103.4}
{"angle": "C7-C8-N9", "value_degrees": 113.9}
{"angle": "C7-C8-O10", "value_degrees": 110.3}
{"angle": "C7-C8-C15", "value_degrees": 105.2}